**Electron affinities of radicals, computed (isolated molecules, 298.15 K, ±0.02 eV)**

radical	anion	electron affinity (eV)
[CH2]C(=O)NC=NOC(=O)Cc1ccco1	[CH2-]C(=O)NC=NOC(=O)Cc1ccco1	2.471
CC(=O)[N]C=NOC(=O)Cc1ccco1	CC(=O)[N-]C=NOC(=O)Cc1ccco1	3.476
CC(=O)NC=NOC(=O)[CH]c1ccco1	CC(=O)NC=NOC(=O)[CH-]c1ccco1	2.111
CC([O])CCC(N)=O	CC([O-])CCC(N)=O	2.825
CC(O)C[CH]C(N)=O	CC(O)C[CH-]C(N)=O	1.914
CC(O)CCC([NH])=O	CC(O)CCC([NH-])=O	3.340
[NH]Cc1ccc(Cl)cn1	[NH-]Cc1ccc(Cl)cn1	1.266
CN(Cc1ccc(F)cc1)C(=O)[CH]c1ccco1	CN(Cc1ccc(F)cc1)C(=O)[CH-]c1ccco1	1.871